Conformers of N#Cc1ccc(CC(=O)CBr)cc1, calculated (isolated molecules, atoms numbered as in the SMILES, hydrogens last, ±0.1 kcal/mol):

| conformer | shape | energy above the lowest (kcal/mol) |
| --- | --- | --- |
| 1 | C5-C6-C7-C8 104°; C6-C7-C8-O9 118°; C7-C8-C10-Br11 -59° | 0.00 |
| 2 | C5-C6-C7-C8 112°; C6-C7-C8-O9 59°; C7-C8-C10-Br11 63° | 0.83 |
| 3 | C5-C6-C7-C8 105°; C6-C7-C8-O9 39°; C7-C8-C10-Br11 69° | 0.90 |